# Geometry (calculated, isolated molecules, Å, at the energy minimum)

27
C9H16O2
H -0.9872 -0.8877 -2.9393
H -0.0546 2.0103 -4.8205
C 0.8910 0.6334 3.1949
H 0.6745 -1.1928 -3.4701
H 0.4913 -2.2624 0.1606
C 0.4723 -0.6862 -1.3996
H 0.9801 1.6901 2.9399
H -0.8904 -2.3990 -1.0147
H 0.5007 0.3725 -5.2303
C -0.0423 0.4047 0.8828
H -1.4793 -0.0218 -0.6860
H 0.4413 -1.2291 2.0978
H 1.8722 0.2811 3.5221
C -0.1614 0.9562 -4.5830
H -0.1715 -0.5698 4.6351
C -0.0888 0.4855 4.3531
C -0.5101 -0.3304 -0.3130
O 0.1774 0.7918 -3.2265
H -1.6049 0.6793 3.1726
O -1.3618 1.0186 4.0388
H -1.1944 0.6474 -4.7732
H -0.0646 1.4882 0.8072
C -0.1452 -1.7663 -0.5552
C 0.0542 -0.5557 -2.8262
H 0.2653 1.0378 5.2211
C 0.4292 -0.1471 2.0040
H 1.5069 -0.4486 -1.1923
SMILES: COC[C@@H]1C[C@H]1/C=C/CCO